Vibrations of CC(=O)NCC(=O)OC(=O)Cc1ccco1, C10H11NO5, calculated (gas phase, harmonic):

Vibrational wavenumbers, cm⁻¹: 12, 32, 42, 48, 61, 64, 80, 103, 122, 179, 181, 262, 281, 311, 336, 415, 432, 474, 516, 550, 610, 619, 631, 636, 667, 723, 756, 792, 803, 836, 885, 899, 912, 947, 976, 998, 1016, 1019, 1032, 1062, 1103, 1127, 1177, 1178, 1206, 1220, 1246, 1248, 1273, 1295, 1336, 1395, 1417, 1426, 1451, 1481, 1486, 1498, 1548, 1553, 1646, 1746, 1806, 1869, 3048, 3059, 3085, 3086, 3141, 3143, 3153, 3259, 3270, 3295, 3642
Zero-point energy: 5.594 eV
Entropy at 298.15 K (vibrations below 60 cm^-1 counted as 60): 546.7 J/(mol K)
Rotational constants (GHz): 0.788, 0.341, 0.275